**Reaction energies, computed (gas phase, 298.15 K, from a machine-learned potential, ±0.6 kcal/mol)**

| reaction | type | heat of reaction (kcal/mol) | Gibbs energy of reaction (kcal/mol) |
| --- | --- | --- | --- |
| OC(CS)CC(F)(F)F + methane (C) → CCC(F)(F)F + OCCS | exchange of groups with methane | 4.4 | 1.9 |
| OC(CS)CC(F)(F)F + chlorine (ClCl) → OC(CC(F)(F)F)C(S)Cl + hydrogen chloride (Cl) | chlorination of a saturated carbon | -26.6 | -25.9 |
| OC(CS)CC(F)(F)F → FC(F)(F)C=CCS + water (O) | loss of water | 13.7 | 1.8 |
| OC(CS)CC(F)(F)F → FC(F)(F)CC=CS + water (O) | loss of water | 10.8 | -1.4 |
| OC(CS)CC(F)(F)F + methane (C) → CC(O)CC(F)(F)F + methanethiol (CS) | exchange of groups with methane | 3.7 | 1.3 |
| OC(CS)CC(F)(F)F → O=C(CS)CC(F)(F)F + hydrogen ([H][H]) | loss of hydrogen from the alcohol | 18.7 | 9.5 |
| OC(CS)CC(F)(F)F + chlorine (ClCl) → OC(Cl)(CS)CC(F)(F)F + hydrogen chloride (Cl) | chlorination of a saturated carbon | -32.5 | -31.1 |
| OC(CS)CS + methane (C) → CCS + OCCS | exchange of groups with methane | 7.2 | 4.8 |
| OC(CS)CS → SC=CCS + water (O) | loss of water | 12.0 | -0.4 |
| OC(CS)CS → O=C(CS)CS + hydrogen ([H][H]) | loss of hydrogen from the alcohol | 17.3 | 8.2 |
| OC(CS)CS + chlorine (ClCl) → OC(Cl)(CS)CS + hydrogen chloride (Cl) | chlorination of a saturated carbon | -35.7 | -34.6 |
| OC(CS)CS + chlorine (ClCl) → OC(CS)C(S)Cl + hydrogen chloride (Cl) | chlorination of a saturated carbon | -27.8 | -27.1 |
| OC(CS)CS + methane (C) → CC(O)CS + methanethiol (CS) | exchange of groups with methane | 3.5 | 1.3 |
| OCCC(O)CCl + methane (C) → CC(O)CCl + ethanol (CCO) | exchange of groups with methane | 4.0 | 1.4 |
| OCCC(O)CCl + methane (C) → chloroethane (CCCl) + OCCCO | exchange of groups with methane | 7.6 | 5.2 |
| OCCC(O)CCl + chlorine (ClCl) → OCCC(O)(Cl)CCl + hydrogen chloride (Cl) | chlorination of a saturated carbon | -33.4 | -32.3 |
| OCCC(O)CCl + chlorine (ClCl) → OCCC(O)C(Cl)Cl + hydrogen chloride (Cl) | chlorination of a saturated carbon | -25.6 | -25.0 |
| OCCC(O)CCl + water (O) → OCCC(O)CO + hydrogen chloride (Cl) | exchange of chlorine for hydroxyl | 5.6 | 6.9 |
| OCCC(O)CCl → O=CCC(O)CCl + hydrogen ([H][H]) | loss of hydrogen from the alcohol | 17.8 | 9.0 |
| OCCC(O)CCl → C=CC(O)CCl + water (O) | loss of water | 11.2 | -0.1 |
| OCCC(O)CCl → C=C(O)CCO + hydrogen chloride (Cl) | loss of hydrogen chloride | 10.8 | 0.2 |
| [N-]=[N+]=NCC(O)CCO + chlorine (ClCl) → [N-]=[N+]=NCC(O)(Cl)CCO + hydrogen chloride (Cl) | chlorination of a saturated carbon | -36.5 | -35.1 |
| [N-]=[N+]=NCC(O)CCO → [N-]=[N+]=NCC(O)CC=O + hydrogen ([H][H]) | loss of hydrogen from the alcohol | 16.5 | 8.2 |
| [N-]=[N+]=NCC(O)CCO + methane (C) → CC(O)CCO + methyl azide (CN=[N+]=[N-]) | exchange of groups with methane | 4.7 | 2.4 |
| [N-]=[N+]=NCC(O)CCO → [N-]=[N+]=NCC(=O)CCO + hydrogen ([H][H]) | loss of hydrogen from the alcohol | 16.2 | 7.4 |
| [N-]=[N+]=NCC(O)CCO + chlorine (ClCl) → [N-]=[N+]=NCC(O)C(Cl)CO + hydrogen chloride (Cl) | chlorination of a saturated carbon | -29.5 | -28.7 |
| [N-]=[N+]=NCC(O)CCO → [N-]=[N+]=NCC=CCO + water (O) | loss of water | 12.9 | 1.1 |
| [N-]=[N+]=NCC(O)CCO + hydrogen ([H][H]) → NCC(O)CCO + nitrogen (N#N) | reduction of the azide with hydrogen | -78.8 | -80.2 |
| [N-]=[N+]=NCC(O)CCO + methane (C) → CCN=[N+]=[N-] + OCCCO | exchange of groups with methane | 6.9 | 4.5 |
| C#CCC(=NC)OC + chlorine (ClCl) → C#CC(Cl)C(=NC)OC + hydrogen chloride (Cl) | chlorination of a saturated carbon | -23.3 | -22.2 |
| C#CCC(=NC)OC + chlorine (ClCl) → C#CCC(=NC)OCCl + hydrogen chloride (Cl) | chlorination of a saturated carbon | -29.0 | -28.5 |
| C#CCC(=NC)OC + hydrogen ([H][H]) → C#CCC(NC)OC | hydrogenation of the C=N bond | -15.1 | -6.0 |
| C#CCC(=NC)OC + methane (C) → ethylacetylene (C#CCC) + CN=COC | exchange of groups with methane | 3.9 | 2.5 |
| C#CCC(=NC)OC + hydrogen ([H][H]) → C=CCC(=NC)OC | hydrogenation of the C#C bond to C=C | -41.7 | -32.6 |
| C#CCC(=NC)OC + methane (C) → propyne (C#CC) + CN=C(C)OC | exchange of groups with methane | -0.7 | -2.1 |
| C#CCN=C(C)OC + methane (C) → acetylene (C#C) + CCN=C(C)OC | exchange of groups with methane | 4.7 | 4.5 |
| C#CCN=C(C)OC + methane (C) → C#CCN=COC + ethane (CC) | exchange of groups with methane | 7.7 | 7.0 |
| C#CCN=C(C)OC + hydrogen ([H][H]) → C=CCN=C(C)OC | hydrogenation of the C#C bond to C=C | -41.9 | -32.8 |
| C#CCN=C(C)OC + hydrogen ([H][H]) → C#CCNC(C)OC | hydrogenation of the C=N bond | -12.8 | -4.2 |
| C#CCN=C(C)OC + chlorine (ClCl) → C#CCN=C(C)OCCl + hydrogen chloride (Cl) | chlorination of a saturated carbon | -29.1 | -28.6 |
| C#CCN=C(C)OC + chlorine (ClCl) → C#CCN=C(CCl)OC + hydrogen chloride (Cl) | chlorination of a saturated carbon | -24.3 | -23.5 |
| C=C(C)CN=C(C)OC + 1,3-butadiene (C=CC=C) → COC(C)=NCC1(C)CC=CCC1 | Diels-Alder reaction with 1,3-butadiene | -39.8 | -24.1 |
| C=C(C)CN=C(C)OC + water (O) → COC(C)=NCC(C)(C)O | addition of water to the C=C bond | -16.2 | -4.5 |
| C=C(C)CN=C(C)OC + hydrogen ([H][H]) → C=C(C)CNC(C)OC | hydrogenation of the C=N bond | -12.5 | -4.0 |
| C=C(C)CN=C(C)OC + hydrogen bromide (Br) → COC(C)=NCC(C)(C)Br | addition of hydrogen bromide to the C=C bond | -20.8 | -9.6 |
| C=C(C)CN=C(C)OC + methane (C) → isobutene (C=C(C)C) + CN=C(C)OC | exchange of groups with methane | 4.0 | 1.7 |
| C=C(C)CN=C(C)OC + methane (C) → C=CCN=C(C)OC + ethane (CC) | exchange of groups with methane | 6.4 | 5.7 |
| C=C(C)CN=C(C)OC + chlorine (ClCl) → C=C(C)CN=C(C)OCCl + hydrogen chloride (Cl) | chlorination of a saturated carbon | -29.7 | -29.1 |
| C=C(C)CN=C(C)OC + water (O) → COC(C)=NCC(C)CO | addition of water to the C=C bond | -10.0 | 1.8 |
| C=CCC(=NCF)OC + hydrogen ([H][H]) → C=CCC(NCF)OC | hydrogenation of the C=N bond | -16.7 | -7.9 |
| C=CCC(=NCF)OC + methane (C) → ethylene (C=C) + CCC(=NCF)OC | exchange of groups with methane | 4.0 | 3.3 |
| C=CCC(=NCF)OC + hydrogen bromide (Br) → COC(CCCBr)=NCF | addition of hydrogen bromide to the C=C bond | -18.6 | -7.1 |
| C=CCC(=NCF)OC + chlorine (ClCl) → C=CCC(=NCF)OCCl + hydrogen chloride (Cl) | chlorination of a saturated carbon | -28.8 | -28.2 |
| C=CCC(=NCF)OC + water (O) → COC(CCCO)=NCF | addition of water to the C=C bond | -11.3 | 0.8 |
| C=CCC(=NCF)OC + hydrogen ([H][H]) → CCCC(=NCF)OC | hydrogenation of the C=C bond | -31.0 | -22.1 |
| C=CCC(=NCF)OC + hydrogen chloride (Cl) → COC(CCCCl)=NCF | addition of hydrogen chloride to the C=C bond | -16.4 | -5.1 |
| C=CCC(=NCF)OC + methane (C) → propene (C=CC) + COC(C)=NCF | exchange of groups with methane | 0.9 | -1.3 |